Molecules relaxed and distorted: computed positions (pm); atoms in the order of the SMILES, hydrogens last

C[S@@](=O)C1=C[C@H]1[N+](=O)[O-]

170 zJ higher:
atom x y z
C1 -142.6 140.6 42.5
S2 30.4 189.1 32.8
O3 73.1 231.7 166.9
C4 88.6 24.9 7.5
C5 164.7 -73.1 44.8
C6 95.5 -90.9 -84.7
N7 -23.9 -181.2 -89.8
O8 -39.2 -244.1 -193.2
O9 -111.9 -185.8 27.2
H10 -155.2 70.5 124.5
H11 -172.4 95.7 -52.1
H12 -198.1 232.4 60.1
H13 232.9 -118.3 114.3
H14 143.5 -92.0 -181.5

Relaxed:
atom x y z
C1 -142.6 140.6 42.5
S2 30.4 189.1 32.8
O3 73.1 231.7 166.9
C4 88.6 24.9 7.5
C5 164.7 -73.1 44.8
C6 95.5 -90.9 -84.7
N7 -23.9 -181.2 -89.8
O8 -39.2 -244.1 -193.2
O9 -97.2 -185.0 7.7
H10 -155.2 70.5 124.5
H11 -172.4 95.7 -52.1
H12 -198.1 232.4 60.1
H13 232.9 -118.3 114.3
H14 143.5 -92.0 -181.5

O=[N+]([O-])OCCF

Relaxed:
atom x y z
O1 123.2 122.6 97.8
N2 158.5 7.2 93.7
O3 266.3 -40.3 114.3
O4 62.0 -89.6 60.7
C5 -67.4 -34.0 32.6
C6 -77.0 23.8 -105.9
F7 -68.1 -77.6 -199.3
H8 -132.8 -120.5 41.6
H9 -93.4 40.3 107.6
H10 -173.8 72.9 -117.8
H11 2.5 95.3 -125.4

356 zJ higher:
atom x y z
O1 123.7 127.2 93.3
N2 161.3 4.0 96.0
O3 266.4 -34.2 109.2
O4 59.6 -88.7 59.8
C5 -70.6 -35.0 29.5
C6 -92.0 28.6 -121.7
F7 -62.4 -79.4 -203.8
H8 -143.4 -128.3 45.8
H9 -96.6 44.2 101.0
H10 -173.6 66.4 -115.8
H11 4.1 97.5 -123.9